## Bond dissociation enthalpies of CC(=O)NC1CCC(CO)CC1, calculated (isolated molecules, 298.15 K, machine-learned potential, ±0.5 kcal/mol)

| bond | radicals formed | bond dissociation enthalpy (kcal/mol) |
| --- | --- | --- |
| C-C | methyl radical, [CH3] + O=[C]NC1CCC(CO)CC1 | 88.0 |
| C-N | acetyl radical, C[C]=O + [NH]C1CCC(CO)CC1 | 97.0 |
| C-N | CC([NH])=O + OCC1CC[CH]CC1 | 96.6 |
| C-C | CC(=O)NC1CC[CH]CC1 + [CH2]O | 86.0 |
| C-O | [CH2]C1CCC(NC(C)=O)CC1 + hydroxyl radical, [OH] | 94.4 |
| C-H | [CH2]C(=O)NC1CCC(CO)CC1 + hydrogen atom, [H] | 98.2 |
| N-H | CC(=O)[N]C1CCC(CO)CC1 + hydrogen atom, [H] | 107.2 |
| C-H | CC(=O)N[C]1CCC(CO)CC1 + hydrogen atom, [H] | 95.3 |
| C-H | CC(=O)NC1[CH]CC(CO)CC1 + hydrogen atom, [H] | 99.3 |
| C-H | CC(=O)NC1C[CH]C(CO)CC1 + hydrogen atom, [H] | 99.1 |
| C-H | CC(=O)NC1CC[C](CO)CC1 + hydrogen atom, [H] | 97.7 |
| C-H | CC(=O)NC1CCC([CH]O)CC1 + hydrogen atom, [H] | 95.2 |
| O-H | CC(=O)NC1CCC(C[O])CC1 + hydrogen atom, [H] | 104.4 |